Distorted molecules: calculated positions (Å) and forces (kJ/mol/Å, ±0.9); atoms in the order of the SMILES, hydrogens last

COC(=O)CN(C)C(=O)CC(C)C

Energy above the relaxed shape: 923.3 kJ/mol

atom x y z Fx Fy Fz
C1 -2.350 -0.060 4.174 481.5 370.2 800.1
O2 -1.259 0.759 3.605 122.3 -29.0 -121.7
C3 -0.517 0.194 2.574 -501.0 -887.0 293.5
O4 -0.808 -1.051 2.291 49.8 450.3 60.8
C5 0.642 0.714 2.001 -269.6 676.7 127.7
N6 1.024 0.141 0.864 -117.3 231.2 -151.3
C7 1.971 -0.881 1.033 -679.4 -406.3 -706.9
C8 0.110 0.489 -0.251 126.6 132.8 998.0
O9 -0.808 1.210 0.023 -57.7 65.8 -139.0
C10 0.478 -0.386 -1.127 314.9 126.4 -1466.6
C11 -0.281 0.061 -2.548 107.5 -291.3 -255.6
C12 0.069 1.329 -3.164 -163.8 658.8 291.8
C13 0.029 -0.896 -3.873 3.5 -360.3 565.1
H14 -2.064 -0.869 4.895 45.0 -3.2 -176.1
H15 -3.002 -0.255 3.496 -420.1 -118.4 -372.4
H16 -2.629 0.695 5.182 -18.6 -147.5 -335.8
H17 1.348 0.960 2.677 266.3 -13.8 246.1
H18 0.219 1.848 1.998 114.6 -147.7 -125.0
H19 2.628 -0.595 1.599 721.7 273.3 549.8
H20 1.533 -1.832 1.352 -19.2 14.4 40.1
H21 2.212 -1.063 -0.001 157.2 -46.2 11.8
H22 0.465 -1.347 -1.160 -155.7 -590.6 133.1
H23 1.619 -0.459 -1.598 -196.9 140.5 161.3
H24 -1.314 -0.078 -2.392 -119.5 26.2 33.6
H25 -0.589 1.827 -4.001 114.3 -160.8 143.2
H26 -0.104 2.280 -2.192 44.1 -226.4 -261.9
H27 1.110 1.491 -3.354 56.7 -31.0 -46.2
H28 -0.303 -1.950 -3.434 65.8 143.2 -96.4
H29 1.106 -1.041 -3.975 -17.2 48.8 -65.9
H30 -0.589 -0.835 -4.709 -56.1 100.9 -135.0

O=C(O)NC(=O)NC(=O)O

Energy above the relaxed shape: 45.8 kJ/mol

atom x y z Fx Fy Fz
O1 0.199 2.610 -1.963 -33.0 -148.5 -30.5
C2 0.007 1.410 -1.932 21.3 118.9 -77.6
O3 -0.227 0.628 -2.989 54.9 497.5 -121.1
N4 0.044 0.749 -0.724 -49.2 -177.2 157.0
C5 -0.175 -0.618 -0.528 100.1 -14.1 -88.3
O6 -0.317 -1.430 -1.433 -37.5 51.2 28.0
N7 -0.065 -1.114 0.764 46.5 367.5 72.4
C8 0.181 -0.342 1.908 -64.6 -212.8 -61.2
O9 0.383 0.815 1.950 43.7 237.6 -15.4
O10 0.130 -1.123 2.978 -42.7 -200.4 -139.9
H11 -0.320 -0.233 -2.749 -43.1 -418.7 129.4
H12 0.174 1.306 0.113 5.9 7.4 -16.4
H13 -0.229 -2.046 0.919 -44.0 -239.8 -2.3
H14 0.299 -0.626 3.739 41.6 131.4 165.8

COC(=O)[C@H]1C=CCC[C@@H]1C(C)C

Energy above the relaxed shape: 1126.0 kJ/mol

atom x y z Fx Fy Fz
C1 0.943 -4.112 0.148 -299.8 -125.6 351.3
O2 -0.242 -3.052 0.016 358.8 178.3 180.8
C3 0.343 -1.721 0.395 1107.9 -661.0 -104.1
O4 1.707 -1.758 0.541 -624.4 21.4 0.6
C5 -0.274 -0.557 0.257 -1197.7 -806.3 63.7
C6 -1.292 -0.708 1.805 222.4 -427.6 -482.3
C7 -1.490 0.459 2.235 -603.2 -1030.5 897.1
C8 -1.268 1.658 1.974 660.0 1303.4 -265.9
C9 -0.760 1.718 0.441 -859.8 384.3 217.7
C10 -0.003 0.678 0.100 1318.2 514.7 -254.1
C11 0.705 0.934 -1.433 -342.4 -708.1 247.4
C12 -0.437 1.087 -2.392 -189.4 204.6 -10.7
C13 1.758 1.816 -1.383 274.9 649.3 -180.6
H14 1.674 -4.148 -0.540 176.0 105.5 -310.8
H15 0.371 -5.060 0.056 8.1 75.2 6.7
H16 1.621 -4.251 1.094 -205.8 118.9 -93.5
H17 -1.103 -0.870 -0.512 42.1 36.0 102.5
H18 -1.634 -1.759 2.044 45.0 170.0 -6.7
H19 -2.206 0.100 3.235 146.2 178.9 -181.3
H20 -0.177 2.133 2.445 -253.0 -144.3 -37.5
H21 -1.971 2.401 2.394 6.4 -29.8 -98.0
H22 -0.604 2.713 0.130 137.0 94.2 -11.8
H23 -1.733 1.558 -0.086 -0.3 1.3 1.7
H24 0.988 0.695 0.736 -82.3 73.9 -64.2
H25 1.176 -0.101 -1.654 -85.2 110.1 36.1
H26 -0.964 2.156 -2.260 126.6 -203.8 -64.6
H27 -1.309 0.353 -2.396 137.7 59.1 66.6
H28 0.025 0.951 -3.343 -10.8 52.8 -114.2
H29 1.198 2.919 -1.172 214.4 -223.1 24.3
H30 2.069 2.032 -2.461 -11.3 -26.6 99.0
H31 2.765 1.546 -0.879 -216.8 55.0 -15.0